Cube of single atoms of F and Li, Li4F14, calculated:

Start (Å):
F (1.71, -0.09, -0.03); Li (3.15, 0.05, -0.03); F (3.40, 1.39, 0.05); F (3.45, 3.04, 0.03); F (2.19, 3.45, -0.01); Li (0.51, 3.32, 0.07); F (0.04, 2.22, -0.02); F (0.08, 0.03, 2.46); F (2.31, 0.02, 3.39); F (3.42, 0.53, 3.48); F (3.35, 2.16, 3.32); Li (3.05, 3.48, 3.36); Li (1.36, 3.36, 3.34); F (-0.14, 3.11, 3.33); F (0.01, 1.58, 3.51); F (3.27, -0.05, 1.70); F (3.41, 3.33, 1.55); F (-0.02, 3.35, 1.67)

Relaxed: Li4F10 and 2 F2
Energy released: 27.0 eV, ±2%

Heated to 2200 K, 1.5 ps at each temperature: Li4F4, 3 F2 (fluorine) and 4 F

Snake of single atoms of O and P, P6O6:

Start (Å):
O (0.02, 0.09, -0.07); P (0.93, 1.37, -0.09); O (2.32, 2.18, -0.02); P (3.54, 1.19, 0.06); O (4.28, -0.14, 0.08); P (5.23, -1.66, 0.10); O (6.67, -2.10, -0.02); P (7.86, -0.95, -0.05); O (8.68, 0.52, 0.04); P (9.69, 1.87, 0.09); O (11.08, 1.95, -0.03); P (12.12, 0.76, 0.11)

Relaxed: P4O4 and P2O2
Energy released: 10.6 eV, ±2%

Heated to 2200 K, 1.5 ps at each temperature: P6O6

Spider of single atoms of Be and O, Be19O20:

Start (Å):
O (1.86, 0.11, 0.01); Be (1.03, 1.44, -0.05); O (-0.38, 1.56, 0.09); Be (-1.59, 0.78, -0.09); O (-1.48, -0.73, -0.00); Be (-0.39, -1.53, -0.05); O (1.06, -1.42, -0.06); Be (3.07, 1.35, 0.71); O (4.55, 1.89, 1.52); Be (5.46, 2.29, 0.17); O (6.39, 2.70, -1.15); Be (1.30, 3.11, 0.69); O (1.76, 4.43, 1.41); Be (2.18, 5.58, 0.05); O (2.59, 6.59, -1.18); Be (-1.24, 3.01, 0.88); O (-1.81, 4.39, 1.38); Be (-2.33, 5.53, 0.12); O (-2.62, 6.54, -1.17); Be (-3.12, 1.08, 0.73); O (-4.40, 1.81, 1.33); Be (-5.39, 2.28, 0.11); O (-6.53, 2.72, -1.24); Be (-3.05, -1.34, 0.79); O (-4.49, -1.92, 1.36); Be (-5.44, -2.42, 0.11); O (-6.52, -2.64, -1.16); Be (-1.37, -3.12, 0.84); O (-1.84, -4.37, 1.37); Be (-2.30, -5.39, 0.04); O (-2.66, -6.47, -1.11); Be (1.41, -3.10, 0.75); O (1.76, -4.48, 1.38); Be (2.38, -5.46, 0.09); O (2.69, -6.53, -1.10); Be (3.05, -1.35, 0.91); O (4.45, -1.86, 1.35); Be (5.56, -2.28, 0.19); O (6.63, -2.66, -1.12)

Relaxed: Be19O20
Energy released: 902 kcal/mol, ±2%

Relaxed positions (Å):
O 1.82 0.58 0.62
Be 0.95 1.78 0.54
O -0.54 1.88 0.52
Be -1.51 0.70 0.47
O -1.36 -0.78 0.44
Be -0.46 -2.02 0.38
O 1.02 -2.10 0.43
Be 3.04 1.49 0.42
O 4.39 0.87 0.27
Be 5.93 0.89 0.12
O 6.96 1.94 0.06
Be 2.34 3.65 0.28
O 2.20 5.03 0.17
Be 1.21 6.10 0.13
O 1.45 7.80 0.28
Be -1.79 2.78 0.44
O -2.05 4.20 0.36
Be -1.28 5.38 0.23
O -0.23 6.36 0.09
Be -3.65 1.41 0.34
O -4.99 0.93 0.24
Be -6.55 0.91 0.22
O -7.58 1.96 0.35
Be -2.54 -1.79 0.28
O -3.97 -1.60 0.19
Be -5.06 -0.68 0.15
O -6.70 -0.71 0.03
Be -1.67 -3.91 0.15
O -1.59 -5.30 0.01
Be -0.57 -6.32 -0.13
O -0.70 -8.02 -0.27
Be 2.41 -2.91 0.23
O 2.67 -4.33 0.02
Be 1.91 -5.50 -0.10
O 0.89 -6.53 -0.19
Be 1.97 -0.92 0.52
O 3.33 -1.62 0.33
Be 4.48 -0.70 0.23
O 6.10 -0.76 0.05

Heated to 2200 K, 1.5 ps at each temperature: Be17O17 and Be2O3

Tree of single atoms of H and N, H8N4:

Start (Å):
H -0.05 0.06 0.05
H -0.05 1.06 0.04
H -0.02 1.96 0.04
H 0.07 3.01 -0.14
H -0.03 4.02 -0.02
H -0.10 5.04 0.07
N -2.18 2.19 0.07
N -0.98 1.86 -0.01
N 0.99 1.76 0.03
N 2.25 1.99 0.03
H -1.44 3.96 0.01
H 1.46 4.00 -0.13

Relaxed: 4 H2 and 2 N2 (nitrogen)
Energy released: 503 kcal/mol, ±2%

Relaxed positions (Å):
H 0.34 -4.28 -0.10
H 0.33 -3.54 -0.07
H 0.54 1.56 -0.26
H 0.75 2.27 -0.37
H -2.97 6.04 0.08
H 0.79 10.00 0.43
N -3.13 0.84 -0.12
N -2.20 0.25 -0.07
N 3.31 -0.02 0.03
N 4.36 0.29 -0.04
H -2.99 6.77 -0.04
H 0.80 10.73 0.55